# Heats of reaction, computed (isolated molecules, 298.15 K, machine-learned potential, ±2 kJ/mol)

reaction	type	reaction enthalpy (kJ/mol)
FCC1CS1 + OO (hydrogen peroxide) → O=S1CC1CF + O (water)	oxidation of the sulfur atom with hydrogen peroxide	-202.8
OC1CC1OC(F)(F)F → O=C1CC1OC(F)(F)F + [H][H] (hydrogen)	loss of hydrogen from the alcohol	143.8
NC(=O)C1CCC1Br + [H][H] (hydrogen) → CC(Br)C(C)C(N)=O	opening of the four-membered ring with hydrogen	-141.9
CC(=O)CSC[N+](=O)[O-] + ClCl (chlorine) → CC(=O)C(Cl)SC[N+](=O)[O-] + Cl (hydrogen chloride)	chlorination of a saturated carbon	-105.5
C#CCCC(=O)NO + O (water) → C#CCCC(=O)O + NO (hydroxylamine)	hydrolysis of the C(=O)-N bond	12.2
C=C(C)C(C)Cl + O (water) → CC(Cl)C(C)(C)O	addition of water to the C=C bond	-59.4
CSC1COC(O)C1 + OO (hydrogen peroxide) → CS(=O)C1COC(O)C1 + O (water)	oxidation of the sulfur atom with hydrogen peroxide	-221.5
[O-][O+]=CC1CCC1 + [H][H] (hydrogen) → CCCCC=[O+][O-]	opening of the four-membered ring with hydrogen	-144.2